Bond strengths (calculated, gas phase, 298.15 K, some bonds left out, from a machine-learned potential, ±2 kJ/mol):

CNC(=O)NC[N+](=O)[O-]

bond	radicals formed	bond dissociation enthalpy (kJ/mol)
N-H	CNC(=O)[N]C[N+](=O)[O-] + hydrogen atom, [H]	446
N-H	C[N]C(=O)NC[N+](=O)[O-] + hydrogen atom, [H]	433
C-N	C[NH] + O=[C]NC[N+](=O)[O-]	410
C-H	[CH2]NC(=O)NC[N+](=O)[O-] + hydrogen atom, [H]	396
C-N	CN[C]=O + [NH]C[N+](=O)[O-]	396
C-N	CNC([NH])=O + [CH2][N+](=O)[O-]	388
C-N	methyl radical, [CH3] + [NH]C(=O)NC[N+](=O)[O-]	386
C-H	CNC(=O)N[CH][N+](=O)[O-] + hydrogen atom, [H]	369
C-N	[CH2]NC(=O)NC + O=[N+][O-]	238

CCC1SC1NC(C)=O

bond	radicals formed	bond dissociation enthalpy (kJ/mol)
C-H	[CH2]CC1SC1NC(C)=O + hydrogen atom, [H]	426
C-H	[CH2]C(=O)NC1SC1CC + hydrogen atom, [H]	412
C-H	CC[C]1SC1NC(C)=O + hydrogen atom, [H]	410
C-H	CCC1S[C]1NC(C)=O + hydrogen atom, [H]	409
C-N	CCC1[CH]S1 + CC([NH])=O	407
C-C	ethyl radical, [CH2]C + CC(=O)NC1[CH]S1	378
C-C	CCC1SC1N[C]=O + methyl radical, [CH3]	372